Reaction energies, calculated (gas phase, 298.15 K, ±0.6 kcal/mol)

reaction: heat of reaction (kcal/mol)
- COCNC(=O)COC + methane (C) = dimethyl ether (COC) + COCNC(C)=O: 5.6
- CS(=O)CNC(=O)CN + water (O) = CS(=O)CN + glycine (NCC(=O)O): 7.2
- CSCC(=O)NCCN + methane (C) = ethylamine (CCN) + CNC(=O)CSC: 5.8